Computed electron affinities of radicals (isolated molecules, 298.15 K, ±0.5 kcal/mol)

radical: anion | electron affinity (kcal/mol)
CSC1CCCC1[NH]: CSC1CCCC1[NH-] | 26.9
[CH2]C(=O)NC1CCCC1SC: [CH2-]C(=O)NC1CCCC1SC | 39.5
CSC1CCCC1[S]: CSC1CCCC1[S-] | 52.7
FC(F)(F)C1CCCC1[S]: FC(F)(F)C1CCCC1[S-] | 56.6
CSC1CCCC1[N]C(C)=O: CSC1CCCC1[N-]C(C)=O | 66.7
CSC1CCCC1OP([O])(=O)O: CSC1CCCC1OP(=O)([O-])O | 101.4